Bond lengths and angles, calculated (gas phase, atoms numbered as in the SMILES, hydrogens last):

**COC(=O)[C@@H]1CO[C@]2(OC(=O)c3cncnc3C)CCS[C@H]2C1**

bond	length (Å)
C1-O2	1.433
O2-C3	1.341
C3=O4	1.204
C3-C5	1.517
C5-C6	1.531
C6-O7	1.431
O7-C8	1.387
C8-O9	1.448
O9-C10	1.348
C10=O11	1.203
C10-C12	1.487
C12:C13	1.393
C13:N14	1.332
N14:C15	1.332
C15:N16	1.331
N16:C17	1.338
C17-C18	1.495
C8-C19	1.514
C19-C20	1.530
C20-S21	1.841
S21-C22	1.811
C22-C23	1.516
C23-C5	1.534
C22-C8	1.524
C17:C12	1.404
C1-H24	1.086
C1-H25	1.083
C1-H26	1.087
C5-H27	1.093
C6-H28	1.092
C6-H29	1.084
C13-H30	1.082
C15-H31	1.082
C18-H32	1.087
C18-H33	1.089
C18-H34	1.085
C19-H35	1.085
C19-H36	1.089
C20-H37	1.086
C20-H38	1.088
C22-H39	1.090
C23-H40	1.090
C23-H41	1.088

angle	value (degrees)
C1-O2-C3	114.5
O2-C3-O4	123.3
O2-C3-C5	111.1
O4-C3-C5	125.5
C3-C5-C6	111.6
C3-C5-C23	111.3
C6-C5-C23	111.4
C5-C6-O7	112.8
C6-O7-C8	112.3
O7-C8-O9	110.6
O7-C8-C19	113.8
O7-C8-C22	111.0
O9-C8-C19	110.8
O9-C8-C22	105.2

**COC(=O)[C@@H]1CO[C@H]2[C@@]3(OC)SNC[C@H]3[C@@]12CCc1nnsn1**

bond	length (Å)
C1-O2	1.436
O2-C3	1.344
C3=O4	1.206
C3-C5	1.504
C5-C6	1.529
C6-O7	1.425
O7-C8	1.404
C8-C9	1.550
C9-O10	1.394
O10-C11	1.419
C9-S12	1.825
S12-N13	1.717
N13-C14	1.473
C14-C15	1.536
C15-C16	1.567
C16-C17	1.521
C17-C18	1.535
C18-C19	1.489
C19:N20	1.373
N20:N21	1.293
N21:S22	1.655
S22:N23	1.618
C16-C5	1.553
N23:C19	1.320
C16-C8	1.549
C15-C9	1.540
C1-H24	1.086
C1-H25	1.088
C1-H26	1.084
C5-H27	1.087
C6-H28	1.093
C6-H29	1.087
C8-H30	1.093
C11-H31	1.091
C11-H32	1.093
C11-H33	1.085
N13-H34	1.014
C14-H35	1.089
C14-H36	1.090
C15-H37	1.090
C17-H38	1.091
C17-H39	1.092
C18-H40	1.087
C18-H41	1.091

angle	value (degrees)
C1-O2-C3	114.3
O2-C3-O4	123.2
O2-C3-C5	111.4
O4-C3-C5	125.3
C3-C5-C6	112.4
C3-C5-C16	114.9
C6-C5-C16	101.7
C5-C6-O7	105.4
C6-O7-C8	107.4
O7-C8-C9	117.8
O7-C8-C16	110.4
C9-C8-C16	89.6
C8-C9-O10	116.9
C8-C9-S12	115.8

**COC(=O)[C@@H]1COC[C@]1(CCO)OC(=O)c1ccccc1**

bond	length (Å)
C1-O2	1.435
O2-C3	1.350
C3=O4	1.203
C3-C5	1.501
C5-C6	1.518
C6-O7	1.418
O7-C8	1.421
C8-C9	1.545
C9-C10	1.525
C10-C11	1.520
C11-O12	1.421
C9-O13	1.454
O13-C14	1.344
C14=O15	1.207
C14-C16	1.486
C16:C17	1.394
C17:C18	1.388
C18:C19	1.392
C19:C20	1.391
C20:C21	1.390
C9-C5	1.542
C21:C16	1.396
C1-H22	1.086
C1-H23	1.087
C1-H24	1.084
C5-H25	1.089
C6-H26	1.086
C6-H27	1.094
C8-H28	1.089
C8-H29	1.088
C10-H30	1.089
C10-H31	1.093
C11-H32	1.092
C11-H33	1.092
O12-H34	0.961
C17-H35	1.080
C18-H36	1.080
C19-H37	1.081
C20-H38	1.080
C21-H39	1.081

angle	value (degrees)
C1-O2-C3	114.3
O2-C3-O4	123.1
O2-C3-C5	111.2
O4-C3-C5	125.7
C3-C5-C6	115.2
C3-C5-C9	112.7
C6-C5-C9	101.7
C5-C6-O7	102.6
C6-O7-C8	106.8
O7-C8-C9	107.5
C8-C9-C10	115.2
C8-C9-O13	110.3
C8-C9-C5	101.8
C10-C9-O13	109.5

**COC(=O)[C@@H]1COC[C@@H]1[C@@H](O)c1cc(S)c(S(N)(=O)=O)[nH]1**

bond	length (Å)
C1-O2	1.434
O2-C3	1.337
C3=O4	1.205
C3-C5	1.510
C5-C6	1.544
C6-O7	1.430
O7-C8	1.425
C8-C9	1.525
C9-C10	1.532
C10-O11	1.422
C10-C12	1.503
C12:C13	1.384
C13:C14	1.417
C14-S15	1.754
C14:C16	1.382
C16-S17	1.731
S17-N18	1.634
S17=O19	1.425
S17=O20	1.426
C16:N21	1.369
C9-C5	1.547
N21:C12	1.356
C1-H22	1.083
C1-H23	1.086
C1-H24	1.086
C5-H25	1.092
C6-H26	1.085
C6-H27	1.091
C8-H28	1.087
C8-H29	1.095
C9-H30	1.089
C10-H31	1.089
O11-H32	0.967
C13-H33	1.077
S15-H34	1.340
N18-H35	1.012
N18-H36	1.010
N21-H37	1.007

angle	value (degrees)
C1-O2-C3	114.3
O2-C3-O4	123.6
O2-C3-C5	112.9
O4-C3-C5	123.4
C3-C5-C6	117.0
C3-C5-C9	114.1
C6-C5-C9	104.0
C5-C6-O7	106.3
C6-O7-C8	106.0
O7-C8-C9	103.8
C8-C9-C10	111.6
C8-C9-C5	100.1
C10-C9-C5	113.1
C9-C10-O11	112.1